Computed conformers (isolated molecules, atoms numbered as in the SMILES, hydrogens last, ±0.1 kcal/mol):

C1C[C@H]2[C@H]3CCNC[C@@H]3CN[C@@H]2C1

conformer: shape; relative energy (kcal/mol)
1: differs in other angles; 0.00
2: differs in other angles; 4.88
3: differs in other angles; 5.29

C1C[C@H]2NCC[C@H]2CNCN1

1: differs in other angles; 0.00
2: differs in other angles; 0.41
3: differs in other angles; 1.09
4: differs in other angles; 2.83
5: differs in other angles; 4.96

C1C[C@H]2NCC[C@@H]2OCN1

1: differs in other angles; 0.00
2: differs in other angles; 1.00
3: differs in other angles; 2.86

C1C[C@H]2NCC[C@H]3NCC[C@]23C1

conformer: shape | relative energy (kcal/mol)
1: C2 on C3 equatorial; N8 on C7 equatorial; C10 on C11 equatorial; C12 on C11 axial | 0.00
2: C2 on C3 equatorial; N8 on C7 equatorial; C10 on C11 equatorial; C12 on C11 axial | 1.03
3: differs in other angles | 4.39

C1C[C@H]2NCC[C@H]3NCC[C@@]23C1

1: C2 on C3 equatorial; N8 on C7 equatorial; C10 on C11 axial; C12 on C11 equatorial | 0.00
2: differs in other angles | 2.55
3: differs in other angles | 5.06

C1C[C@H]2NCC[C@@H]3NCC[C@]23C1

1: C2 on C3 equatorial; N8 on C7 axial; C10 on C11 equatorial; C12 on C11 axial | 0.00
2: C2 on C3 equatorial; N8 on C7 axial; C10 on C11 equatorial; C12 on C11 axial | 0.88
3: differs in other angles | 3.26
4: differs in other angles | 4.19